Acidities, calculated (isolated molecules, 298.15 K, from a machine-learned potential, ±1.9 kJ/mol)

**NCc1ccc(O)[nH]1**

ion formed: atom, deprotonation enthalpy (kJ/mol)
NCc1ccc([O-])[nH]1: O, 1453.5
NCc1ccc(O)[n-]1: N, 1460.2

**CC(C)CC(C)CC=O**

CC(C)CC(C)[CH-]C=O: C, 1517.4

**NC(=O)CC=CCCl**

[NH-]C(=O)CC=CCCl: N, 1479.4

**NCCPCO**

NCCPC[O-]: O, 1519.6

**NCC(=O)NCC(F)F**

NCC(=O)[N-]CC(F)F: N, 1461.1
N[CH-]C(=O)NCC(F)F: C, 1546.3

**CN(C)C1NCCCN1**

CN(C)C1[N-]CCCN1: N, 1598.9

**NC=CC(=O)CCF**

[NH-]C=CC(=O)CCF: N, 1461.4
NC=CC(=O)[CH-]CF: C, 1500.4